# Calculated conformers of CS(=O)(=O)CNc1cccc(O)c1 (gas phase, atoms numbered as in the SMILES, hydrogens last, ±0.1 kcal/mol)

conformer	shape	ΔE (kcal/mol)
1	C1-S2-C5-N6 68°; S2-C5-N6-C7 -82°; C5-N6-C7-C8 -40°; C10-C11-O12-H23 1°	0.00
2	C1-S2-C5-N6 71°; S2-C5-N6-C7 -80°; C5-N6-C7-C8 -43°; C10-C11-O12-H23 -180°	0.15
3	C1-S2-C5-N6 70°; S2-C5-N6-C7 -79°; C5-N6-C7-C8 135°; C10-C11-O12-H23 179°	0.40
4	C1-S2-C5-N6 -70°; S2-C5-N6-C7 179°; C5-N6-C7-C8 166°; C10-C11-O12-H23 0°	1.02
5	C1-S2-C5-N6 -69°; S2-C5-N6-C7 179°; C5-N6-C7-C8 -16°; C10-C11-O12-H23 0°	1.22